Computed heats of reaction (isolated molecules, 298.15 K, ±1.8 to 4 kJ/mol)

reaction: reaction enthalpy (kJ/mol)
OC(CS)CS + chlorine (ClCl) -> OC(CS)C(S)Cl + hydrogen chloride (Cl): -116
OC(CS)CS + chlorine (ClCl) -> OC(Cl)(CS)CS + hydrogen chloride (Cl): -149
OC(CS)CS -> O=C(CS)CS + hydrogen ([H][H]): 72
OC(CS)CS + methane (C) -> CC(O)CS + methanethiol (CS): 15
OC(Cc1ccccc1)Cc1ccccc1 -> C(=Cc1ccccc1)Cc1ccccc1 + water (O): 42
OC(Cc1ccccc1)Cc1ccccc1 + methane (C) -> ethylbenzene (CCc1ccccc1) + (2-hydroxyethyl)benzene (OCCc1ccccc1): 33
OC(Cc1ccccc1)Cc1ccccc1 -> O=C(Cc1ccccc1)Cc1ccccc1 + hydrogen ([H][H]): 65
OC(Cc1ccccc1)Cc1ccccc1 + nitric acid (O[N+](=O)[O-]) -> O=[N+]([O-])c1ccccc1CC(O)Cc1ccccc1 + water (O): -119
OCCC(O)CCl -> O=CCC(O)CCl + hydrogen ([H][H]): 74
OCCC(O)CCl + methane (C) -> CC(O)CCl + ethanol (CCO): 17
OCCC(O)CCl + water (O) -> OCCC(O)CO + hydrogen chloride (Cl): 24
OCCC(O)CCl -> C=CC(O)CCl + water (O): 47